**Enthalpies of homolysis of C[Si](C)(C)C=C[N+](=O)[O-] (computed, isolated molecules, 298.15 K, ±2 kJ/mol)**

bond: radicals formed | enthalpy of homolysis (kJ/mol)
C-H: C[Si](C)(C)C=[C][N+](=O)[O-] + hydrogen atom ([H]) | 476
C-Si: C[Si](C)C + [CH]=C[N+](=O)[O-] | 446
C-H: C[Si](C)(C)[C]=C[N+](=O)[O-] + hydrogen atom ([H]) | 435
C-H: [CH2][Si](C)(C)C=C[N+](=O)[O-] + hydrogen atom ([H]) | 426
C-Si: methyl radical ([CH3]) + C[Si](C)C=C[N+](=O)[O-] | 381
C-N: [CH]=C[Si](C)(C)C + O=[N+][O-] | 292